**Reaction thermochemistry, calculated (gas phase, 298.15 K, ±0.9 kcal/mol)**

| reaction | type | ΔH (kcal/mol) |
| --- | --- | --- |
| C(=CCC1CC1)CCc1ccccc1 + O[N+](=O)[O-] = O=[N+]([O-])c1ccccc1CCC=CCC1CC1 + O | nitration of the aromatic ring with nitric acid | -28.9 |
| C(=CCC1CC1)CCc1ccccc1 + C = CC1CC1 + CC=CCCc1ccccc1 | exchange of groups with methane | 3.4 |
| C(=CCC1CC1)CCc1ccccc1 + Br = BrC(CCc1ccccc1)CCC1CC1 | addition of hydrogen bromide to the C=C bond | -19.2 |
| C(=CCC1CC1)CCc1ccccc1 + C=CC=C = C1=CCC(CC2CC2)C(CCc2ccccc2)C1 | Diels-Alder reaction with 1,3-butadiene | -38.0 |